**Computed bonds broken and formed (isolated molecules, 298.15 K, bond dissociation enthalpies in kJ/mol, from a machine-learned potential, ±1.9 kJ/mol)**

N#CCC(O)CF + O (water) -> N#CC(O)C(O)CF + [H][H] (hydrogen): ΔH 95 kJ/mol
  broken: C-H in N#CCC(O)CF 398, O-H in O (water) 496
  formed: C-O in N#CC(O)C(O)CF 364, H-H in [H][H] (hydrogen) 435